# Computed proton affinities (gas phase, 298.15 K, ±0.02 eV)

## C=Cc1c(C(C)=O)sc(CCCc2cnc3ccccc3n2)c1N

| ion formed | atom | proton affinity (eV) |
| --- | --- | --- |
| C=Cc1c(C(C)=O)sc(CCCc2cnc3ccccc3[nH+]2)c1N | N | 9.992 |
| C=Cc1c(C(C)=O)sc(CCCc2c[nH+]c3ccccc3n2)c1N | N | 9.969 |
| C=Cc1c(C(C)=O)sc(CCCc2cnc3ccccc3n2)c1[NH3+] | N | 9.777 |
| C=Cc1c(C(C)=[OH+])sc(CCCc2cnc3ccccc3n2)c1N | O | 9.655 |

## C=C(C)C1=NNCC1

| ion formed | atom | proton affinity (eV) |
| --- | --- | --- |
| C=C(C)C1=[NH+]NCC1 | N | 9.543 |
| C=C(C)C1=N[NH2+]CC1 | N | 9.463 |

## C=Cc1cccc(OCS(C)(=O)=O)c1

| ion formed | atom | proton affinity (eV) |
| --- | --- | --- |
| C=Cc1cccc(OCS(C)(=O)=[OH+])c1 | O | 8.454 |
| C=Cc1cccc([OH+]CS(C)(=O)=O)c1 | O | 8.145 |

## N#CC(Br)NC(=O)c1ccccc1

| ion formed | atom | proton affinity (eV) |
| --- | --- | --- |
| N#CC(Br)NC(=[OH+])c1ccccc1 | O | 8.724 |

## O=P(O)(O)OC=CC1CCC1

| ion formed | atom | proton affinity (eV) |
| --- | --- | --- |
| OP(O)(=[OH+])OC=CC1CCC1 | O | 8.882 |
| O=P(O)(O)[OH+]C=CC1CCC1 | O | 7.692 |
| O=P(O)([OH2+])OC=CC1CCC1 | O | 7.427 |

## CC(=O)OC1CC1Br

| ion formed | atom | proton affinity (eV) |
| --- | --- | --- |
| CC(=[OH+])OC1CC1Br | O | 8.530 |
| CC(=O)[OH+]C1CC1Br | O | 7.850 |

## FC(F)(F)C1CCCC(S)O1

| ion formed | atom | proton affinity (eV) |
| --- | --- | --- |
| FC(F)(F)C1CCCC(S)[OH+]1 | O | 8.169 |
| FC(F)(F)C1CCCC([SH2+])O1 | S | 8.109 |

## O=C1NC(c2ccccc2)C1c1ccncc1

| ion formed | atom | proton affinity (eV) |
| --- | --- | --- |
| O=C1NC(c2ccccc2)C1c1cc[nH+]cc1 | N | 9.919 |
| [OH+]=C1NC(c2ccccc2)C1c1ccncc1 | O | 9.013 |

## C=COC(C=O)C=CC#CC

| ion formed | atom | proton affinity (eV) |
| --- | --- | --- |
| C=C[OH+]C(C=O)C=CC#CC | O | 8.461 |
| C=COC(C=[OH+])C=CC#CC | O | 8.459 |

## CS(=O)(=O)c1ccc(Nc2nn[nH]c2C(N)F)nn1

| ion formed | atom | proton affinity (eV) |
| --- | --- | --- |
| CS(=O)(=O)c1ccc(Nc2nn[nH]c2C(N)F)[nH+]n1 | N | 9.995 |
| CS(=O)(=O)c1ccc(Nc2nn[nH]c2C(N)F)n[nH+]1 | N | 9.733 |
| CS(=O)(=O)c1ccc(Nc2[nH+]n[nH]c2C(N)F)nn1 | N | 9.728 |
| CS(=O)(=[OH+])c1ccc(Nc2nn[nH]c2C(N)F)nn1 | O | 8.998 |
| CS(=O)(=O)c1ccc(Nc2n[nH+][nH]c2C(N)F)nn1 | N | 8.962 |
| CS(=O)(=O)c1ccc([NH2+]c2nn[nH]c2C(N)F)nn1 | N | 8.672 |

## Fc1cccnc1Cc1ccccc1

| ion formed | atom | proton affinity (eV) |
| --- | --- | --- |
| Fc1ccc[nH+]c1Cc1ccccc1 | N | 9.829 |

## COC(=O)C=C=CCS

| ion formed | atom | proton affinity (eV) |
| --- | --- | --- |
| COC(=[OH+])C=C=CCS | O | 9.040 |
| C[OH+]C(=O)C=C=CCS | O | 8.292 |
| COC(=O)C=C=CC[SH2+] | S | 8.288 |